**Torsional profiles (computed, isolated molecules, the rest relaxed at each angle, atoms numbered as in the SMILES, hydrogens last, machine-learned potential, ±0.4 kJ/mol)**

N#CCCC=S

C3-C4-C5-S6 angle (degrees),energy (kJ/mol)
-120,2.0
-60,6.0
0,0.0
60,6.0
120,2.0
180,8.6

NC[C@@H]1COC(=O)C1

N1-C2-C3-C4 angle (degrees),energy (kJ/mol)
-120,19.1
-60,0.0
0,28.0
60,3.1
120,21.3
180,4.2

Oc1cccc(CCl)c1

C5-C6-C7-Cl8 angle (degrees),energy (kJ/mol)
-120,1.1
-60,1.0
0,4.5
60,1.0
120,1.1
180,4.5